Computed geometry and vibrations (isolated molecules, Å, at the energy minimum):

CO[C@@]1(Cc2cc[nH]n2)CCCC[C@H](C(C)=O)[C@H]1NC(C)=O, C16H25N3O3:

47
CO[C@@]1(Cc2cc[nH]n2)CCCC[C@H](C(C)=O)[C@H]1NC(C)=O C16H25N3O3
H -4.31 0.59 0.60
H -2.86 1.29 1.27
H 2.90 0.84 -3.59
C -2.86 1.09 -0.88
H -3.15 0.32 -1.60
C -0.35 0.40 -0.83
H 0.83 1.56 -2.22
H 1.51 -0.90 0.81
O 1.23 1.89 2.24
C -1.24 -1.00 1.16
H -2.94 -1.44 -0.08
H -3.33 -1.26 1.61
C 3.11 0.40 2.28
C -2.74 -0.83 0.80
C 2.07 -0.04 -1.71
H -0.88 -1.93 0.71
H -1.01 -1.83 -3.16
C -1.37 -0.01 3.56
N 1.00 -0.13 1.22
C -3.22 0.59 0.52
H -1.15 2.35 -0.52
H 1.39 1.64 -0.57
H -1.31 1.80 -2.16
N 2.36 -1.14 -1.01
C -0.78 -0.81 -2.86
H -1.36 -0.34 4.60
O -0.83 -2.29 3.12
H 3.76 1.26 2.15
H 3.47 -0.43 1.69
C -0.32 0.14 0.70
H -1.58 -0.16 -3.20
C -1.41 1.48 -1.12
O -0.68 -0.84 -1.45
N 3.36 -1.73 -1.69
H -0.61 0.76 3.41
H -2.34 0.43 3.33
H 3.12 0.12 3.33
C -1.11 -1.20 2.66
C 3.72 -1.04 -2.80
H 3.73 -2.60 -1.36
H 4.50 -1.39 -3.45
H -0.62 1.07 1.18
C 1.70 0.81 1.91
H 0.15 -0.50 -3.33
H -3.47 1.96 -1.11
C 2.90 0.06 -2.85
C 1.01 0.95 -1.33

Frequencies (harmonic, cm-1): 28, 37, 48, 56, 69, 81, 88, 94, 104, 127, 135, 156, 176, 184, 209, 238, 239, 248, 264, 273, 294, 329, 343, 356, 378, 397, 416, 456, 495, 508, 524, 571, 592, 602, 615, 629, 651, 665, 684, 710, 746, 764, 767, 786, 825, 843, 867, 891, 909, 945, 947, 954, 969, 991, 999, 1014, 1042, 1048, 1061, 1063, 1071, 1087, 1101, 1109, 1118, 1133, 1150, 1168, 1175, 1185, 1189, 1212, 1230, 1236, 1259, 1268, 1279, 1284, 1306, 1316, 1328, 1342, 1360, 1375, 1386, 1393, 1395, 1401, 1403, 1409, 1416, 1419, 1476, 1478, 1479, 1480, 1485, 1492, 1492, 1496, 1497, 1500, 1502, 1506, 1511, 1519, 1573, 1582, 1723, 1762, 3014, 3024, 3027, 3028, 3034, 3038, 3046, 3054, 3063, 3069, 3073, 3078, 3084, 3085, 3094, 3107, 3111, 3132, 3134, 3154, 3156, 3260, 3278, 3542, 3688
Zero-point energy: 1064.3 kJ/mol
Entropy at 298.15 K (vibrations below 60 cm^-1 counted as 60): 651.8 J/(mol K)
Rotational constants (GHz): 0.385, 0.252, 0.196

CO[C@@]1(Cc2ccccn2)C[C@@]23CC[C@@H]2[C@H](C(N)=O)CS[C@H]3O1, C17H22N2O3S:

45
CO[C@@]1(Cc2ccccn2)C[C@@]23CC[C@@H]2[C@H](C(N)=O)CS[C@H]3O1 C17H22N2O3S
H -1.91 2.46 -4.57
C 1.31 -0.34 4.65
C -0.92 -1.52 -2.74
H 2.96 -1.53 1.45
C -3.15 -0.46 -0.90
H 2.42 0.66 -1.76
H -0.17 -1.70 -3.51
H -0.08 0.42 -2.39
H 1.68 -2.28 5.48
H 3.04 2.15 -0.99
H 1.99 2.26 -2.41
O -2.53 0.05 -4.44
H -1.87 -1.92 -3.10
H -0.87 1.94 0.78
H 1.99 2.06 1.73
C 2.19 1.69 -1.50
N 1.40 0.51 3.62
C -1.07 -0.02 -2.51
H -0.49 0.68 1.96
O 1.01 1.77 -0.72
C -0.49 0.93 0.90
H 0.83 0.05 5.54
C -0.20 -1.20 -0.02
O 1.04 -0.49 -0.18
C 0.93 0.83 0.34
N -1.38 1.93 -3.91
C 2.05 1.04 1.35
S -0.44 -2.46 -1.26
H 3.00 0.92 0.83
H -2.70 -1.56 1.02
H -3.12 0.15 1.22
C 1.78 -1.64 4.62
H -0.85 2.41 -3.21
H -2.05 1.40 -1.23
C 2.39 -2.09 3.45
H -4.09 0.06 -1.07
C -2.65 -0.57 0.56
H 2.78 -3.10 3.38
H -0.15 -1.77 0.92
C -1.87 0.32 -1.25
H -3.20 -1.43 -1.39
C -1.26 -0.11 0.10
C -1.74 0.62 -3.71
C 1.99 0.08 2.50
C 2.50 -1.22 2.38

Frequencies (harmonic, cm-1): 22, 32, 46, 52, 58, 88, 97, 110, 118, 144, 171, 182, 204, 217, 247, 252, 276, 303, 310, 347, 353, 370, 389, 411, 431, 433, 451, 470, 519, 555, 573, 597, 610, 626, 650, 663, 675, 735, 744, 760, 768, 789, 815, 831, 837, 861, 888, 900, 907, 912, 923, 954, 964, 978, 983, 995, 1010, 1011, 1013, 1026, 1047, 1070, 1088, 1097, 1106, 1112, 1142, 1155, 1165, 1168, 1179, 1181, 1198, 1208, 1216, 1226, 1244, 1255, 1258, 1262, 1270, 1278, 1293, 1311, 1316, 1320, 1337, 1344, 1352, 1356, 1368, 1379, 1424, 1468, 1471, 1476, 1477, 1488, 1498, 1504, 1510, 1512, 1523, 1618, 1628, 1640, 1765, 3002, 3028, 3053, 3058, 3064, 3067, 3074, 3085, 3087, 3102, 3113, 3125, 3126, 3129, 3130, 3144, 3173, 3190, 3206, 3213, 3591, 3728
Zero-point energy: 983.6 kJ/mol
Entropy at 298.15 K (vibrations below 60 cm^-1 counted as 60): 630.2 J/(mol K)
Rotational constants (GHz): 0.492, 0.164, 0.150

CO[C@@]1(Cc2ccccn2)C[C@@]23CC[C@H]2[C@@H](C(N)=O)CS[C@@H]3O1, C17H22N2O3S:

45
CO[C@@]1(Cc2ccccn2)C[C@@]23CC[C@H]2[C@@H](C(N)=O)CS[C@@H]3O1 C17H22N2O3S
H 0.08 -2.64 2.26
O 1.36 -0.88 0.92
H 1.39 -0.07 4.52
S 3.02 0.72 -0.73
H 2.87 2.87 0.35
H -1.48 -1.82 2.37
N -0.77 4.10 -0.04
O 0.32 -0.02 2.82
O 0.99 3.72 1.32
H -1.21 -0.85 -1.51
H -0.97 1.50 -3.25
C -0.61 -1.98 1.74
C 1.55 0.34 0.23
H -2.31 -4.16 -2.79
H 1.19 3.73 -1.77
C -2.76 -3.06 -1.00
H -0.69 1.35 1.33
H 0.91 -3.32 -0.08
C -0.43 -0.14 -1.73
C -1.92 -3.74 -1.88
C 1.08 -0.77 3.75
H 1.96 -1.20 3.28
H -3.81 -2.96 -1.22
C -0.13 -3.28 -0.37
H -1.79 1.59 -1.66
C 0.25 0.57 -0.51
C 0.48 3.62 0.23
C -1.04 -2.61 0.45
C 0.09 -0.63 1.57
H 1.58 1.13 0.99
C 2.62 2.53 -0.65
N -2.34 -2.51 0.14
H 0.48 -1.56 4.21
C 1.15 2.98 -0.98
C -0.57 -3.84 -1.55
H 0.28 -0.56 -2.44
H 1.16 1.33 -2.16
C 0.42 1.74 -1.47
H -1.68 0.12 0.49
H -1.24 3.85 -0.89
C -0.88 1.30 -2.18
H 0.12 -4.36 -2.21
H -1.32 4.43 0.73
H 3.32 2.98 -1.35
C -0.66 0.45 0.72

Frequencies (harmonic, cm-1): 37, 43, 53, 61, 71, 90, 107, 121, 147, 170, 192, 197, 207, 252, 257, 268, 280, 288, 323, 332, 359, 379, 410, 412, 422, 473, 476, 492, 516, 555, 581, 600, 610, 616, 626, 644, 664, 686, 709, 756, 762, 787, 801, 809, 850, 858, 867, 879, 902, 908, 929, 933, 969, 979, 983, 991, 1010, 1013, 1030, 1052, 1064, 1070, 1091, 1101, 1107, 1117, 1120, 1134, 1155, 1166, 1168, 1183, 1206, 1218, 1227, 1229, 1236, 1247, 1261, 1268, 1274, 1282, 1283, 1300, 1305, 1324, 1343, 1348, 1364, 1378, 1388, 1454, 1468, 1469, 1471, 1476, 1483, 1501, 1505, 1512, 1513, 1520, 1545, 1617, 1628, 1640, 1764, 2981, 2986, 3028, 3043, 3052, 3063, 3074, 3078, 3079, 3104, 3118, 3126, 3134, 3141, 3148, 3166, 3171, 3190, 3207, 3214, 3598, 3734
Zero-point energy: 985.4 kJ/mol
Entropy at 298.15 K (vibrations below 60 cm^-1 counted as 60): 619.8 J/(mol K)
Rotational constants (GHz): 0.387, 0.193, 0.175

CO[C@@]1(Cc2ccccn2)C[C@@]23CC[C@H]2[C@@H](C(N)=O)CS[C@H]3O1, C17H22N2O3S:

45
CO[C@@]1(Cc2ccccn2)C[C@@]23CC[C@H]2[C@@H](C(N)=O)CS[C@H]3O1 C17H22N2O3S
C -0.42 1.33 -3.19
H -0.47 -1.43 0.84
C -0.61 -1.07 -2.40
C 0.73 0.72 2.10
H -1.42 -1.78 -2.29
C -0.05 -1.24 3.51
H 1.33 -2.13 1.49
C -2.98 1.71 -2.36
O 1.39 -0.31 -1.39
C 1.48 -3.08 -1.86
H -0.63 2.39 2.85
C 1.14 -0.50 2.92
H 0.91 -3.32 -2.76
H -0.00 -1.35 -3.26
C 0.26 -1.14 -1.15
H -2.77 3.75 -3.00
H 0.59 1.12 -3.49
H -1.45 0.93 2.25
C -0.98 2.59 -3.33
H 0.36 2.74 0.56
H -1.36 -1.06 5.06
H 1.84 -4.00 -1.41
H -1.41 -0.27 -0.08
O 0.66 -2.46 -0.87
H -0.14 0.16 5.03
H 2.33 -2.44 -2.11
C 1.77 0.35 -0.21
H 2.68 -2.01 2.61
C -0.57 1.56 2.15
H 1.76 -0.16 3.75
C -2.29 2.79 -2.91
C 0.49 0.54 0.60
H -1.14 1.98 -0.02
N -0.50 -0.71 4.69
S 3.02 -0.54 0.81
H -0.41 3.39 -3.76
N -2.45 0.49 -2.21
H 1.55 1.44 2.18
C 1.97 -1.43 2.01
H -4.00 1.83 -2.03
C -0.40 -0.62 0.13
C -0.30 1.88 0.66
O -0.58 -2.21 3.01
C -1.19 0.30 -2.62
H 2.26 1.27 -0.49

Frequencies (harmonic, cm-1): 30, 37, 42, 58, 72, 72, 103, 113, 142, 161, 182, 191, 196, 224, 250, 269, 286, 307, 324, 341, 356, 370, 384, 412, 428, 461, 481, 492, 509, 563, 565, 594, 624, 632, 634, 652, 679, 723, 749, 760, 782, 790, 804, 815, 844, 859, 871, 883, 906, 908, 915, 932, 959, 980, 988, 1010, 1012, 1016, 1039, 1048, 1061, 1070, 1085, 1096, 1104, 1119, 1138, 1144, 1159, 1168, 1177, 1182, 1184, 1207, 1220, 1232, 1241, 1249, 1255, 1264, 1270, 1282, 1290, 1298, 1302, 1317, 1329, 1334, 1350, 1359, 1372, 1388, 1434, 1468, 1470, 1478, 1484, 1490, 1507, 1508, 1512, 1518, 1532, 1617, 1627, 1640, 1761, 3026, 3028, 3044, 3058, 3060, 3065, 3078, 3088, 3090, 3103, 3117, 3130, 3130, 3144, 3146, 3156, 3171, 3188, 3207, 3213, 3602, 3741
Zero-point energy: 985.2 kJ/mol
Entropy at 298.15 K (vibrations below 60 cm^-1 counted as 60): 624.6 J/(mol K)
Rotational constants (GHz): 0.385, 0.198, 0.169